## Electron affinities of radicals (calculated, isolated molecules, 298.15 K, machine-learned potential, ±3 kJ/mol)

radical,anion,electron affinity (kJ/mol)
[O]C(=O)c1cc(-c2ccccc2)ccc1C1CC1,O=C([O-])c1cc(-c2ccccc2)ccc1C1CC1,349